# Computed bond dissociation enthalpies (isolated molecules, 298.15 K, ±0.4 kcal/mol)

## C=CCC=C=CC

bond: radicals formed | bond dissociation enthalpy (kcal/mol)
C-C: [CH2]C=C + [CH]=C=CC | 64.0
C-H: C=C[CH]C=C=CC + [H] | 78.1
C-C: [CH]=C=CCC=C + [CH3] | 79.6
C-H: C=CCC=C=[C]C + [H] | 87.2
C-C: [CH]=C + [CH2]C=C=CC | 87.4
C-H: C=CC[C]=C=CC + [H] | 88.2
C-H: [CH2]C=C=CCC=C + [H] | 88.9
C-H: C=[C]CC=C=CC + [H] | 107.8
C-H: [CH]=CCC=C=CC + [H] | 111.2

## O=[N+]([O-])c1cnoc1

C-N: O=[N+][O-] + [c]1cnoc1 | 75.6
C-H: O=[N+]([O-])c1[c]noc1 + [H] | 119.8
C-H: O=[N+]([O-])c1[c]onc1 + [H] | 121.0

## Cc1cccs1

C-H: [CH2]c1cccs1 + [H] | 87.0
C-C: [CH3] + [c]1cccs1 | 108.3
C-H: Cc1c[c]cs1 + [H] | 115.2
C-H: Cc1[c]ccs1 + [H] | 115.3
C-H: Cc1cc[c]s1 + [H] | 117.6

## SCC=CCl

C-S: [SH] + [CH2]C=CCl | 58.9
C-H: S[CH]C=CCl + [H] | 82.2
S-H: [S]CC=CCl + [H] | 87.8
C-Cl: [CH]=CCS + [Cl] | 95.4
C-C: [CH2]S + [CH]=CCl | 96.1
C-H: SCC=[C]Cl + [H] | 109.3
C-H: SC[C]=CCl + [H] | 109.7